Conformers (computed, gas phase, atoms numbered as in the SMILES, hydrogens last, from a machine-learned potential, ±0.4 kJ/mol)

N[C@H]1c2nnoc2N[C@H]([N+](=O)[O-])[C@H]1C(=O)O

| conformer | shape | ΔE (kJ/mol) |
| --- | --- | --- |
| 1 | H17-N1-C2-C3 38°; N8-C9-N10-O11 180°; C9-C13-C14-O15 -30°; C13-C14-O16-H23 -3°; hydrogen bond O16-H···N1 1.70 Å | 0.00 |
| 2 | H17-N1-C2-C3 -46°; N8-C9-N10-O11 6°; C9-C13-C14-O15 117°; C13-C14-O16-H23 179°; hydrogen bond N1-H···O15 2.23 Å | 7.38 |
| 3 | H17-N1-C2-C3 -42°; N8-C9-N10-O11 6°; C9-C13-C14-O15 -66°; C13-C14-O16-H23 -179° | 13.11 |
| 4 | H17-N1-C2-C3 42°; N8-C9-N10-O11 -108°; C9-C13-C14-O15 6°; C13-C14-O16-H23 179° | 13.95 |

N[C@H]1c2nnoc2N[C@@H]([N+](=O)[O-])[C@@H]1C(=O)O

| conformer | shape | ΔE (kJ/mol) |
| --- | --- | --- |
| 1 | H17-N1-C2-C3 166°; N8-C9-N10-O11 1°; C9-C13-C14-O15 -133°; C13-C14-O16-H23 179° | 0.00 |
| 2 | H17-N1-C2-C3 -43°; N8-C9-N10-O11 -73°; C9-C13-C14-O15 2°; C13-C14-O16-H23 8°; hydrogen bond O16-H···N1 1.84 Å | 4.26 |

OB(O)/C=C(/O)CC(F)(F)F

| conformer | shape | ΔE (kJ/mol) |
| --- | --- | --- |
| 1 | H12-O1-B2-O3 179°; O1-B2-O3-H13 -1°; O1-B2-C4-C5 175°; C4-C5-O6-H15 2°; C4-C5-C7-C8 -100° | 0.00 |
| 2 | H12-O1-B2-O3 179°; O1-B2-O3-H13 -1°; O1-B2-C4-C5 177°; C4-C5-O6-H15 169°; C4-C5-C7-C8 -119° | 0.74 |
| 3 | H12-O1-B2-O3 0°; O1-B2-O3-H13 -2°; O1-B2-C4-C5 174°; C4-C5-O6-H15 2°; C4-C5-C7-C8 -97° | 9.49 |
| 4 | H12-O1-B2-O3 -2°; O1-B2-O3-H13 1°; O1-B2-C4-C5 -4°; C4-C5-O6-H15 2°; C4-C5-C7-C8 -100° | 9.57 |

OB(O)/C=C(\O)CC(F)(F)F

| conformer | shape | ΔE (kJ/mol) |
| --- | --- | --- |
| 1 | H12-O1-B2-O3 1°; O1-B2-O3-H13 -180°; O1-B2-C4-C5 1°; C4-C5-O6-H15 1°; C4-C5-C7-C8 -92°; hydrogen bond O6-H···O1 1.84 Å | 0.00 |
| 2 | H12-O1-B2-O3 180°; O1-B2-O3-H13 0°; O1-B2-C4-C5 0°; C4-C5-O6-H15 162°; C4-C5-C7-C8 -119° | 12.11 |
| 3 | H12-O1-B2-O3 0°; O1-B2-O3-H13 0°; O1-B2-C4-C5 0°; C4-C5-O6-H15 -2°; C4-C5-C7-C8 97°; hydrogen bond O6-H···O1 1.86 Å | 13.40 |

C[C@H](c1cccc(O)c1)[C@H]1OO[C@H]2[C@H]1[C@@H]([Si](C)(C)C)CCC[C@@H]2O

| conformer | shape | ΔE (kJ/mol) |
| --- | --- | --- |
| 1 | C1-C2-C3-C4 -56°; C6-C7-O8-H32 1°; C1-C2-C10-O11 62°; C14-C15-Si16-C17 -161°; C22-C23-O24-H54 -176° | 0.00 |
| 2 | C1-C2-C3-C4 110°; C6-C7-O8-H32 178°; C1-C2-C10-O11 60°; C14-C15-Si16-C17 -39°; C22-C23-O24-H54 -177° | 2.58 |
| 3 | C1-C2-C3-C4 153°; C6-C7-O8-H32 -179°; C1-C2-C10-O11 -78°; C14-C15-Si16-C17 -157°; C22-C23-O24-H54 -173° | 5.77 |
| 4 | C1-C2-C3-C4 -56°; C6-C7-O8-H32 1°; C1-C2-C10-O11 64°; C14-C15-Si16-C17 -74°; C22-C23-O24-H54 -177° | 5.86 |
| 5 | C1-C2-C3-C4 -57°; C6-C7-O8-H32 179°; C1-C2-C10-O11 63°; C14-C15-Si16-C17 165°; C22-C23-O24-H54 -176° | 8.09 |

C[C@H](c1cccc(O)c1)[C@@H]1OO[C@H]2[C@H]1[C@H]([Si](C)(C)C)CCC[C@@H]2O

| conformer | shape | ΔE (kJ/mol) |
| --- | --- | --- |
| 1 | C1-C2-C3-C4 126°; C6-C7-O8-H32 -179°; C1-C2-C10-O11 -56°; C14-C15-Si16-C17 -165°; C22-C23-O24-H54 -175° | 0.00 |
| 2 | C1-C2-C3-C4 -57°; C6-C7-O8-H32 1°; C1-C2-C10-O11 -56°; C14-C15-Si16-C17 78°; C22-C23-O24-H54 -176° | 1.11 |
| 3 | C1-C2-C3-C4 127°; C6-C7-O8-H32 -179°; C1-C2-C10-O11 -60°; C14-C15-Si16-C17 -92°; C22-C23-O24-H54 -179° | 5.52 |
| 4 | C1-C2-C3-C4 -55°; C6-C7-O8-H32 1°; C1-C2-C10-O11 -60°; C14-C15-Si16-C17 32°; C22-C23-O24-H54 -178° | 6.42 |
| 5 | C1-C2-C3-C4 -25°; C6-C7-O8-H32 -177°; C1-C2-C10-O11 -167°; C14-C15-Si16-C17 39°; C22-C23-O24-H54 180° | 11.66 |